Proton affinities (computed, isolated molecules, 298.15 K, ±0.5 kcal/mol):

CC(=O)Nc1ccc2nc(CO)[nH]c2c1

| ion formed | atom | proton affinity (kcal/mol) |
| --- | --- | --- |
| CC(=O)Nc1ccc2[nH+]c(CO)[nH]c2c1 | N | 233.8 |
| CC(=[OH+])Nc1ccc2nc(CO)[nH]c2c1 | O | 219.5 |

COC=CC[SiH3]

| ion formed | atom | proton affinity (kcal/mol) |
| --- | --- | --- |
| C[OH+]C=CC[SiH3] | O | 189.8 |

COC(=O)c1nc(C#N)cc(C2CC2)n1

| ion formed | atom | proton affinity (kcal/mol) |
| --- | --- | --- |
| COC(=O)c1nc(C2CC2)cc(C#N)[nH+]1 | N | 214.9 |
| COC(=O)c1nc(C#N)cc(C2CC2)[nH+]1 | N | 214.2 |
| COC(=[OH+])c1nc(C#N)cc(C2CC2)n1 | O | 204.1 |
| C[OH+]C(=O)c1nc(C#N)cc(C2CC2)n1 | O | 187.8 |
| COC(=O)c1nc(C#[NH+])cc(C2CC2)n1 | N | 187.1 |

CS(=O)C1COOC1

| ion formed | atom | proton affinity (kcal/mol) |
| --- | --- | --- |
| CS(=[OH+])C1COOC1 | O | 207.4 |

CC(=O)Nc1ccnc(S)n1

| ion formed | atom | proton affinity (kcal/mol) |
| --- | --- | --- |
| CC(=O)Nc1cc[nH+]c(S)n1 | N | 221.9 |
| CC(=O)Nc1ccnc(S)[nH+]1 | N | 220.9 |
| CC(=[OH+])Nc1ccnc(S)n1 | O | 203.6 |
| CC(=O)Nc1ccnc([SH2+])n1 | S | 186.5 |

NCCC=CC(=O)OO

| ion formed | atom | proton affinity (kcal/mol) |
| --- | --- | --- |
| [NH3+]CCC=CC(=O)OO | N | 223.1 |